## Conformers, computed (gas phase, atoms numbered as in the SMILES, hydrogens last, from a machine-learned potential, ±0.004 eV)

### C=C(/C=C/F)C(C)=O

{"conformer": "1", "shape": "C1-C2-C3-C4 179°; C1-C2-C6-C7 -1°", "delta_e_ev": 0.000}
{"conformer": "2", "shape": "C1-C2-C3-C4 38°; C1-C2-C6-C7 -5°", "delta_e_ev": 0.060}
{"conformer": "3", "shape": "C1-C2-C3-C4 -45°; C1-C2-C6-C7 -179°", "delta_e_ev": 0.122}
{"conformer": "4", "shape": "C1-C2-C3-C4 164°; C1-C2-C6-C7 139°", "delta_e_ev": 0.173}

### C=C[C@H](Br)S/C=C/CC#N

{"conformer": "1", "shape": "C1-C2-C3-Br4 10°; C2-C3-S5-C6 60°; C3-S5-C6-C7 146°; C6-C7-C8-C9 2°", "delta_e_ev": 0.000}
{"conformer": "2", "shape": "C1-C2-C3-Br4 -125°; C2-C3-S5-C6 -64°; C3-S5-C6-C7 -148°; C6-C7-C8-C9 -6°", "delta_e_ev": 0.002}
{"conformer": "3", "shape": "C1-C2-C3-Br4 -116°; C2-C3-S5-C6 -176°; C3-S5-C6-C7 -143°; C6-C7-C8-C9 -1°", "delta_e_ev": 0.003}
{"conformer": "4", "shape": "C1-C2-C3-Br4 -116°; C2-C3-S5-C6 58°; C3-S5-C6-C7 -145°; C6-C7-C8-C9 -5°", "delta_e_ev": 0.017}
{"conformer": "5", "shape": "C1-C2-C3-Br4 9°; C2-C3-S5-C6 -165°; C3-S5-C6-C7 -142°; C6-C7-C8-C9 0°", "delta_e_ev": 0.032}

### C[C@H](N1CCOC[C@H]2CCCC[C@H]21)C1(Nc2cnoc2)CCCC1

{"conformer": "1", "shape": "C1-C2-N3-C4 -18°; C1-C2-C14-N15 77°; C2-C14-N15-C16 -75°; C14-N15-C16-C17 -66°; C7 on C8 axial; N3 on C13 equatorial", "delta_e_ev": 0.000}
{"conformer": "2", "shape": "C1-C2-N3-C4 -50°; C1-C2-C14-N15 178°; C2-C14-N15-C16 -171°; C14-N15-C16-C17 148°; C7 on C8 axial; N3 on C13 equatorial; hydrogen bond N15-H···N3 2.06 Å", "delta_e_ev": 0.005}
{"conformer": "3", "shape": "C1-C2-N3-C4 -20°; C1-C2-C14-N15 79°; C2-C14-N15-C16 -74°; C14-N15-C16-C17 -56°; C7 on C8 axial; N3 on C13 equatorial", "delta_e_ev": 0.014}
{"conformer": "4", "shape": "C1-C2-N3-C4 144°; C1-C2-C14-N15 178°; C2-C14-N15-C16 62°; C14-N15-C16-C17 -165°; C7 on C8 axial; N3 on C13 equatorial", "delta_e_ev": 0.025}
{"conformer": "5", "shape": "C1-C2-N3-C4 -27°; C1-C2-C14-N15 -46°; C2-C14-N15-C16 -73°; C14-N15-C16-C17 -162°; C7 on C8 axial; N3 on C13 equatorial", "delta_e_ev": 0.042}

### C[C@H](N1CCOC[C@H]2CCCC[C@@H]21)C1(Nc2cnoc2)CCCC1

{"conformer": "1", "shape": "C1-C2-N3-C4 -58°; C1-C2-C14-N15 -177°; C2-C14-N15-C16 -165°; C14-N15-C16-C17 -80°; C7 on C8 equatorial; N3 on C13 equatorial; hydrogen bond N15-H···N3 2.12 Å", "delta_e_ev": 0.000}
{"conformer": "2", "shape": "C1-C2-N3-C4 -48°; C1-C2-C14-N15 -172°; C2-C14-N15-C16 82°; C14-N15-C16-C17 -29°; C7 on C8 equatorial; N3 on C13 equatorial", "delta_e_ev": 0.041}
{"conformer": "3", "shape": "C1-C2-N3-C4 -48°; C1-C2-C14-N15 70°; C2-C14-N15-C16 -67°; C14-N15-C16-C17 -61°; C7 on C8 equatorial; N3 on C13 equatorial", "delta_e_ev": 0.070}
{"conformer": "4", "shape": "C1-C2-N3-C4 166°; C1-C2-C14-N15 73°; C2-C14-N15-C16 -98°; C14-N15-C16-C17 125°; C7 on C8 equatorial; N3 on C13 equatorial; hydrogen bond N15-H···N3 2.19 Å", "delta_e_ev": 0.072}
{"conformer": "5", "shape": "C1-C2-N3-C4 -51°; C1-C2-C14-N15 -63°; C2-C14-N15-C16 -170°; C14-N15-C16-C17 149°; C7 on C8 equatorial; N3 on C13 equatorial", "delta_e_ev": 0.165}

### C[C@H](N1CCOC[C@@H]2CCCC[C@@H]21)C1(Nc2cnoc2)CCCC1

{"conformer": "1", "shape": "C1-C2-N3-C4 -55°; C1-C2-C14-N15 178°; C2-C14-N15-C16 -166°; C14-N15-C16-C17 136°; C7 on C8 equatorial; N3 on C13 axial; hydrogen bond N15-H···N3 2.03 Å", "delta_e_ev": 0.000}
{"conformer": "2", "shape": "C1-C2-N3-C4 115°; C1-C2-C14-N15 -56°; C2-C14-N15-C16 -74°; C14-N15-C16-C17 -174°; C7 on C8 axial; N3 on C13 equatorial", "delta_e_ev": 0.137}
{"conformer": "3", "shape": "C1-C2-N3-C4 -50°; C1-C2-C14-N15 63°; C2-C14-N15-C16 -169°; C14-N15-C16-C17 -91°; C7 on C8 equatorial; N3 on C13 axial", "delta_e_ev": 0.139}
{"conformer": "4", "shape": "C1-C2-N3-C4 -61°; C1-C2-C14-N15 51°; C2-C14-N15-C16 -172°; C14-N15-C16-C17 167°; C7 on C8 equatorial; N3 on C13 axial", "delta_e_ev": 0.145}
{"conformer": "5", "shape": "C1-C2-N3-C4 -56°; C1-C2-C14-N15 -177°; C2-C14-N15-C16 68°; C14-N15-C16-C17 -157°; C7 on C8 equatorial; N3 on C13 axial", "delta_e_ev": 0.152}